Electron affinities of radicals (calculated, isolated molecules, 298.15 K, ±3 kJ/mol)

radical	anion	electron affinity (kJ/mol)
CN(C)c1cccc(C(=O)O[CH]C(=O)O)c1	CN(C)c1cccc(C(=O)O[CH-]C(=O)O)c1	189.3
CN(C)c1cccc(C(=O)OCC([O])=O)c1	CN(C)c1cccc(C(=O)OCC(=O)[O-])c1	368.2